## Geometry, calculated (gas phase, Å, at the energy minimum)

35
C12H21NO
H 0.9287 1.0448 -1.8364
H 0.9844 -1.8979 1.2543
H 0.7391 0.4012 1.7918
H 3.0935 -1.1948 0.0865
C -1.2899 1.3214 0.0955
C 2.7520 -0.5645 -0.7537
H -0.2511 -3.0528 0.7813
H 1.7862 -1.1882 -2.4894
O 3.4202 0.3712 -1.1307
C 1.5790 1.9470 0.7787
H -0.9034 2.3376 0.1741
C -1.9352 0.8823 1.4332
H -0.9124 -0.7109 2.5436
H -0.3515 -0.1154 -2.1626
C 0.2413 -2.1235 0.4877
H -1.5777 1.5019 2.2556
H -3.0168 1.0087 1.3936
H -1.8440 1.6315 -1.9873
H 1.9753 2.1335 -0.2171
N 0.9983 0.6138 0.8384
H -1.4940 -1.2641 -0.3761
C -1.5402 -0.6006 1.6564
H -2.7262 0.3172 -1.2071
H 0.8873 2.7545 1.0382
C 0.9178 -2.3040 -0.8735
H -3.1190 1.9877 -0.8271
H 2.4209 1.9846 1.4678
C 1.4814 -1.0042 -1.4548
H 1.7158 -3.0470 -0.8049
H -2.4066 -1.2416 1.8130
C -2.2968 1.3078 -1.0510
C -0.7669 -0.9929 0.3962
H 0.1829 -2.7024 -1.5778
C -0.1235 0.3225 -0.0689
C 0.4512 0.1355 -1.4677

Structure: CN[C@@]12C[C@@H](C=O)CC[C@H]1CC[C@@H]2C